# Computed conformers (isolated molecules, atoms numbered as in the SMILES, hydrogens last, machine-learned potential, ±0.004 eV)

## C=C[C@@H]1C[C@](NC)(NN)C1

conformer: shape | ΔE (eV)
- 1: C1-C2-C3-C4 -128°; C4-C5-N6-C7 161°; C4-C5-N8-N9 79°; C5-N8-N9-H22 24°; hydrogen bond N9-H···N6 2.24 Å | 0.000
- 2: C1-C2-C3-C4 -128°; C4-C5-N6-C7 -77°; C4-C5-N8-N9 -177°; C5-N8-N9-H22 -91° | 0.027
- 3: C1-C2-C3-C4 -128°; C4-C5-N6-C7 160°; C4-C5-N8-N9 58°; C5-N8-N9-H22 79° | 0.030
- 4: C1-C2-C3-C4 -11°; C4-C5-N6-C7 160°; C4-C5-N8-N9 58°; C5-N8-N9-H22 78° | 0.042
- 5: C1-C2-C3-C4 51°; C4-C5-N6-C7 -79°; C4-C5-N8-N9 -162°; C5-N8-N9-H22 -86° | 0.093

## C=C[C@@H]1C[C@@](NC)(NN)C1

- 1: C1-C2-C3-C4 -128°; C4-C5-N6-C7 59°; C4-C5-N8-N9 177°; C5-N8-N9-H22 -92°; hydrogen bond N9-H···N6 2.27 Å | 0.000
- 2: C1-C2-C3-C4 -128°; C4-C5-N6-C7 -48°; C4-C5-N8-N9 -79°; C5-N8-N9-H22 91° | 0.080
- 3: C1-C2-C3-C4 -128°; C4-C5-N6-C7 -161°; C4-C5-N8-N9 -62°; C5-N8-N9-H22 35° | 0.084
- 4: C1-C2-C3-C4 -128°; C4-C5-N6-C7 -178°; C4-C5-N8-N9 -82°; C5-N8-N9-H22 85° | 0.084
- 5: C1-C2-C3-C4 -128°; C4-C5-N6-C7 -57°; C4-C5-N8-N9 -79°; C5-N8-N9-H22 -93° | 0.112

## Cc1ccc([C@H]2O[C@H]2S(C)(=O)=O)cc1

- 1: C4-C5-C6-O7 40°; O7-C8-S9-C10 27° | 0.000
- 2: C4-C5-C6-O7 41°; O7-C8-S9-C10 27° | 0.001
- 3: C4-C5-C6-O7 174°; O7-C8-S9-C10 126° | 0.032
- 4: C4-C5-C6-O7 10°; O7-C8-S9-C10 -70° | 0.043

## Cc1ccc([C@H]2O[C@@H]2S(C)(=O)=O)cc1

- 1: C4-C5-C6-O7 -20°; O7-C8-S9-C10 62° | 0.000
- 2: C4-C5-C6-O7 160°; O7-C8-S9-C10 -163° | 0.119

## C[Si](C)(C)O/C=C/S

- 1: C1-Si2-O5-C6 -65°; Si2-O5-C6-C7 164°; C6-C7-S8-H20 -117° | 0.000
- 2: C1-Si2-O5-C6 -60°; Si2-O5-C6-C7 -2°; C6-C7-S8-H20 114° | 0.000
- 3: C1-Si2-O5-C6 -175°; Si2-O5-C6-C7 -159°; C6-C7-S8-H20 1° | 0.077
- 4: C1-Si2-O5-C6 -61°; Si2-O5-C6-C7 -179°; C6-C7-S8-H20 0° | 0.077
- 5: C1-Si2-O5-C6 180°; Si2-O5-C6-C7 0°; C6-C7-S8-H20 -1° | 0.084

## C[Si](C)(C)O/C=C\S

- 1: C1-Si2-O5-C6 -60°; Si2-O5-C6-C7 180°; C6-C7-S8-H20 0° | 0.000
- 2: C1-Si2-O5-C6 -60°; Si2-O5-C6-C7 180°; C6-C7-S8-H20 -180° | 0.057